Conformers (calculated, gas phase, atoms numbered as in the SMILES, hydrogens last, ±0.4 kJ/mol):

**COC(=O)c1cc2cccc(C(N)=O)c2[nH]1**

conformer,shape,energy above the lowest (kJ/mol)
1,C1-O2-C3-O4 0°; O2-C3-C5-C6 -1°; C10-C11-C12-N13 10°; C11-C12-N13-H24 172°; hydrogen bond N16-H···O14 2.15 Å,0.00
2,C1-O2-C3-O4 -1°; O2-C3-C5-C6 -180°; C10-C11-C12-N13 -8°; C11-C12-N13-H24 -172°; hydrogen bond N16-H···O14 2.12 Å,1.67
3,C1-O2-C3-O4 0°; O2-C3-C5-C6 -1°; C10-C11-C12-N13 154°; C11-C12-N13-H24 -31°,14.31

**COC(=O)c1cc2cccc(C=O)c2[nH]1**

conformer,shape,energy above the lowest (kJ/mol)
1,C1-O2-C3-O4 0°; O2-C3-C5-C6 0°; C10-C11-C12-O13 180°; hydrogen bond N15-H···O13 2.28 Å,0.00
2,C1-O2-C3-O4 -1°; O2-C3-C5-C6 180°; C10-C11-C12-O13 -179°; hydrogen bond N15-H···O13 2.26 Å,2.09

**COC(=O)c1cc2cccc(CN)c2[nH]1**

conformer,shape,energy above the lowest (kJ/mol)
1,C1-O2-C3-O4 0°; O2-C3-C5-C6 -1°; C10-C11-C12-N13 -140°; C11-C12-N13-H25 65°,0.00
2,C1-O2-C3-O4 0°; O2-C3-C5-C6 -179°; C10-C11-C12-N13 140°; C11-C12-N13-H25 178°,3.54
3,C1-O2-C3-O4 0°; O2-C3-C5-C6 1°; C10-C11-C12-N13 -101°; C11-C12-N13-H25 -57°,12.40
4,C1-O2-C3-O4 -1°; O2-C3-C5-C6 -179°; C10-C11-C12-N13 -101°; C11-C12-N13-H25 61°,17.31

**COC(=O)c1cc2cccc(Cl)c2[nH]1**

conformer,shape,energy above the lowest (kJ/mol)
1,C1-O2-C3-O4 0°; O2-C3-C5-C6 0°,0.00
2,C1-O2-C3-O4 0°; O2-C3-C5-C6 179°,4.05

**COC(=O)c1cc2cccc([N+](=O)[O-])c2[nH]1**

conformer,shape,energy above the lowest (kJ/mol)
1,C1-O2-C3-O4 0°; O2-C3-C5-C6 0°; C10-C11-N12-O13 180°; hydrogen bond N16-H···O13 2.19 Å,0.00
2,C1-O2-C3-O4 0°; O2-C3-C5-C6 -179°; C10-C11-N12-O13 -180°; hydrogen bond N16-H···O13 2.18 Å,2.37

**COC(=O)c1cccc2cc(C(C)=O)[nH]c12**

conformer,shape,energy above the lowest (kJ/mol)
1,C1-O2-C3-O4 0°; O2-C3-C5-C6 0°; C10-C11-C12-C13 0°; hydrogen bond N15-H···O4 2.21 Å,0.00
2,C1-O2-C3-O4 0°; O2-C3-C5-C6 180°; C10-C11-C12-C13 0°,4.54
3,C1-O2-C3-O4 0°; O2-C3-C5-C6 0°; C10-C11-C12-C13 -179°; hydrogen bond N15-H···O4 2.15 Å,10.92